# Geometry (calculated, gas phase, Å, at the energy minimum)

22
C5H11N3O3
H -1.8739 0.2359 1.2335
N -0.2788 -0.2517 -1.1813
N -1.3484 0.9261 1.7561
C -0.0549 0.3758 2.1633
H 0.5188 -2.6453 -1.7200
H -1.9051 1.1530 2.5686
C -0.4832 1.1250 -1.4829
C 0.0601 -2.7984 -0.7470
O 0.4914 2.6846 -2.9092
H -0.1236 -0.6225 2.6053
H -1.2886 1.2475 -2.1976
O 0.5579 -1.8405 0.1904
H 0.3299 -3.7651 -0.3372
H 1.0534 1.3399 0.5911
H 1.8574 -0.0696 1.2739
H -1.0185 -2.7065 -0.8486
H -0.6584 1.7698 -0.6201
O 1.8255 1.2848 -1.9278
N 0.7227 1.7367 -2.1769
C 0.8938 0.3342 0.9677
H 0.3710 1.0397 2.9137
C 0.3514 -0.5534 -0.1150

Structure: CO/C(CCN)=N/C[N+](=O)[O-]

21
C11H7N3
C -0.7269 -0.9036 -0.8833
N 1.4923 4.0307 2.0413
C -0.9434 -3.1745 -1.6724
C -1.8247 -0.5320 -1.6676
H -0.6008 -4.1992 -1.6754
C 2.3804 3.5858 2.9233
N 0.8633 3.1480 1.2714
N 2.7299 2.3110 3.1407
C -2.4746 -1.4809 -2.4440
H 0.5622 -2.5132 -0.2880
C -2.0375 -2.8020 -2.4471
C -0.2886 -2.2323 -0.8921
C 1.1597 1.8524 1.4262
H 2.3390 0.3871 2.5012
H -2.1567 0.4959 -1.6586
C 2.1061 1.4364 2.3770
H 2.8643 4.3432 3.5225
C -0.0614 0.0683 -0.0779
C 0.4873 0.9069 0.6009
H -2.5470 -3.5382 -3.0520
H -3.3231 -1.1897 -3.0461

Structure: C(#Cc1cncnn1)c1ccccc1

51
C19H27NO3S
C 1.6561 -0.6056 1.4098
S -2.1871 -0.0223 -6.2083
H -0.9990 -2.7136 3.8775
O 2.4967 -1.5645 5.9637
O 3.2319 1.0268 0.8267
H -1.7070 2.2921 -5.8301
C 2.0800 0.3951 0.5046
H -0.5462 -0.0210 3.1833
H -3.3919 1.5884 -2.5266
C -2.3565 -0.0582 -3.4372
C 2.4930 -0.8586 2.6346
C 3.6931 2.0237 -0.0689
H -3.7441 2.9318 -4.5580
H 3.5400 -0.7609 2.3532
H -2.4235 -0.3302 -1.2920
C 1.0223 -0.1564 4.6611
H -3.1587 2.0345 -6.7970
H -1.0607 -0.6278 4.7369
H 1.6231 1.4311 -1.3488
H 3.0905 0.2459 4.3845
N -0.2732 -0.9718 0.0147
C 1.3433 0.6831 -0.6260
H 2.3658 -1.8775 2.9915
C -0.1372 -2.3366 1.9722
H 3.8894 1.6016 -1.0550
H 2.0483 1.1334 3.2871
H 0.5582 -1.3773 6.4463
H -1.8529 2.0182 -3.2504
O -0.5403 0.2402 -1.9231
C -0.1511 -2.1433 3.4975
H -1.1596 -2.4393 1.6133
C -2.7538 1.4163 -3.3965
C 2.2073 0.1590 3.7514
C 0.1679 -0.0516 -0.8109
H 0.7430 0.7694 5.1809
H -3.2619 -0.6587 -3.5733
H 0.7281 -2.6129 3.9383
C -1.7422 -0.5076 -2.1258
H -1.1429 -1.4076 -4.6205
H -4.4031 1.3142 -4.7807
C -2.6243 1.7042 -5.9074
H -1.5057 -1.5726 -2.1424
H 0.3616 -3.2819 1.7411
H 2.9697 2.8350 -0.1568
C -1.4221 -0.3536 -4.6060
C 0.4667 -1.2495 1.1164
C 1.3962 -1.1060 5.7739
C -3.4754 1.8775 -4.6585
C -0.2605 -0.6896 3.9967
H -0.5074 0.2335 -4.5143
H 4.6160 2.4015 0.3572

Structure: COc1cc(OC[C@H]2CCCSC2)nc2c1CC[C@H](C=O)CCC2

51
C19H27NO3S
C -2.3133 0.8256 -1.0054
O 5.4277 3.3058 1.8470
S -6.2883 0.6632 0.1276
C 2.1712 -0.7843 0.1808
H 4.0292 -1.7246 -0.2592
C 1.6005 0.3296 -0.4211
O -1.8529 -0.4079 -0.4460
C 1.2810 -1.8291 0.5313
C 4.3361 1.1521 1.7113
H -3.9105 -1.3187 -1.7225
H -7.6077 -0.6472 -1.3053
N 0.2680 0.4648 -0.6233
H 3.0340 2.6906 2.3836
C 3.6383 -1.0248 0.4857
H 3.6752 -1.5739 1.4284
C -3.8211 0.7445 -1.1426
C -6.5375 -0.6350 -1.1033
H -2.0176 1.6481 -0.3518
H -0.7915 -2.4747 0.5768
H 0.2673 -3.6756 2.1914
H -4.1803 1.3566 0.9036
H 6.5014 1.6137 1.7764
C 0.9884 -3.9940 1.4379
H 5.5979 -0.3226 0.8270
H 3.3180 1.2216 -1.3305
H 1.6283 -4.7671 1.8491
H -3.7092 -0.2072 -3.0644
C 2.6508 2.5198 0.2934
H -6.0611 0.5566 -2.8177
C -0.5207 -0.5179 -0.2579
C -4.2372 -0.3538 -2.1195
C 4.6293 0.1336 0.6025
H 4.7673 0.6470 -0.3461
O 1.8511 -2.9292 1.0765
H 4.3700 0.5997 2.6611
H -4.1424 1.7097 -1.5481
H -4.1972 -0.3893 0.6566
C -0.0777 -1.7101 0.3203
C 5.5079 2.1033 1.7843
C -5.7403 -0.3890 -2.3752
C -4.4870 0.5662 0.2177
H 1.7399 3.1030 0.4396
H 2.2071 1.2121 1.9397
H 1.8009 2.0351 -1.6219
H -5.9675 -1.1798 -3.0939
H 0.4589 -4.3807 0.5668
C 3.0044 1.8930 1.6401
H -1.8399 0.9833 -1.9754
H 3.4285 3.2250 -0.0035
H -6.2684 -1.5977 -0.6630
C 2.3906 1.5306 -0.8588

Structure: COc1cc(OC[C@H]2CCCSC2)nc2c1CC[C@@H](C=O)CCC2

15
C5H7ClO2
C 0.1556 -0.6287 -1.4524
Cl -0.2551 1.5284 3.0503
C -0.0872 0.1532 2.0161
O 1.1906 1.3803 0.4378
C 0.5960 0.2451 0.8725
H -0.5550 -0.7525 2.3581
H -1.0645 1.0907 -1.1530
H 1.8244 -1.1056 -0.2281
H -1.8780 -0.4245 -0.8063
H -1.5709 0.0464 -2.5022
H 1.0442 2.0738 1.0934
H 0.2874 -1.7787 0.3330
C 0.7678 -0.8891 -0.0781
C -1.1808 0.0603 -1.4899
O 0.7256 -0.9993 -2.4512

Structure: CC(=O)C/C(O)=C/Cl

15
C5H7ClO2
H -1.1247 -0.1745 -1.2301
O 0.4741 2.0532 -0.9698
C -0.8324 0.1291 0.8304
H 2.6978 1.1015 -1.8069
H -1.6652 -0.6438 2.6351
C 0.7836 0.7300 -1.0019
O -0.9811 1.2870 1.1714
H 0.0959 -1.2427 -0.5492
H -0.3326 -1.6093 1.9432
C -1.2184 -1.0146 1.7186
Cl 2.4599 -1.2746 -1.6835
C 1.9760 0.3704 -1.4836
H -0.1407 2.1785 -0.2290
H -1.9163 -1.6682 1.1941
C -0.2758 -0.2221 -0.5387

Structure: CC(=O)C/C(O)=C\Cl